Geometry, computed (isolated molecules, Å, at the energy minimum)

COc1ccc(COCCc2ccccc2)cc1, C16H18O2:

36
C16H18O2
H -0.297 2.011 -1.450
O 0.797 1.386 -3.638
C -1.024 0.904 3.022
H -1.835 0.346 3.471
H -0.207 -2.852 -2.263
H 0.633 0.371 -5.439
H -2.559 -2.238 -0.036
O -1.236 -1.865 1.414
C -0.246 -1.784 -2.081
H 1.853 2.870 1.369
C 1.217 0.987 2.174
C 1.367 0.912 -4.841
C 1.044 2.323 1.833
C 0.352 -1.207 3.052
C -0.298 0.944 -1.622
H 2.223 0.263 -4.645
C 0.113 -2.035 1.801
H -0.349 -1.525 3.824
H 1.699 1.791 -5.383
H 1.362 -1.412 3.413
C -1.475 -2.244 0.073
H 2.162 0.499 1.969
C 0.312 -0.920 -3.026
H -0.306 3.995 1.824
C -0.841 -1.307 -0.924
H 0.767 -1.327 -3.916
C -0.857 0.075 -0.704
H 0.314 -3.096 1.990
C -1.203 2.242 2.685
C -0.169 2.955 2.086
H -1.291 0.464 0.208
H 0.782 -1.696 1.002
H -1.125 -3.268 -0.107
C 0.283 0.451 -2.793
H -2.148 2.726 2.887
C 0.186 0.261 2.770

Rotational constants (GHz): 0.618, 0.288, 0.222

COc1ccc(COCc2ccco2)cc1, C13H14O3:

30
C13H14O3
C -0.012 1.023 0.505
H -1.387 -1.874 -1.439
C -0.730 0.032 1.175
H -3.768 -2.029 -2.812
H 0.739 -0.180 -1.681
C -2.990 -1.295 -2.922
C 1.915 0.500 1.885
C -0.640 1.831 -0.598
O 0.101 1.793 -1.810
H -1.665 1.487 -0.765
H 3.218 -1.769 4.713
H 2.944 0.694 2.144
H -0.675 2.887 -0.334
C 0.211 0.492 -2.364
H -3.698 0.115 -4.502
C -1.750 -1.216 -2.209
H -0.701 -1.480 2.712
H 0.810 0.618 -3.264
H -1.757 -0.161 0.892
C 1.178 -0.480 2.549
O -1.849 0.479 -3.654
H 1.886 1.998 0.355
C -1.097 -0.128 -2.693
H 3.181 -0.046 4.284
C -0.149 -0.712 2.190
C -2.993 -0.244 -3.776
C 1.311 1.242 0.873
H 3.686 -1.255 3.078
C 3.016 -1.060 3.917
O 1.665 -1.260 3.550

Rotational constants (GHz): 1.301, 0.247, 0.225

CP(C)COCB(O)O, C4H12BO3P:

21
C4H12BO3P
O -0.045 1.442 -2.407
H -0.120 1.570 3.203
H -1.253 -1.573 0.904
H 0.255 1.438 -1.492
H -1.849 -1.099 -1.371
H -1.053 0.764 -4.505
H 2.727 -0.696 1.360
B -0.673 0.268 -2.675
C 2.050 0.116 1.624
C -0.800 -0.839 -1.554
H 2.521 0.700 2.414
H -1.546 0.709 2.633
H -0.496 1.538 1.466
P 0.476 -0.578 2.262
H 0.347 -2.153 0.429
O -1.196 0.029 -3.905
O -0.203 -0.326 -0.366
H 1.895 0.749 0.753
C -0.515 0.961 2.390
H -0.299 -1.765 -1.862
C -0.223 -1.255 0.699

Rotational constants (GHz): 2.864, 0.571, 0.547